Vibrations (calculated, isolated molecules, harmonic)

CO/C=C\C=N/C1CCC1, C8H13NO:

Vibrational wavenumbers, cm⁻¹: 30, 43, 63, 95, 154, 166, 175, 266, 332, 375, 420, 542, 592, 635, 744, 763, 785, 795, 913, 934, 937, 954, 958, 964, 983, 1062, 1108, 1137, 1158, 1170, 1184, 1200, 1224, 1243, 1252, 1259, 1274, 1286, 1300, 1367, 1390, 1446, 1480, 1492, 1492, 1507, 1513, 1517, 1650, 1691, 3015, 3030, 3059, 3068, 3072, 3102, 3115, 3125, 3138, 3139, 3152, 3166, 3222
Zero-point energy: 125.0 kcal/mol
Entropy at 298.15 K (vibrations below 60 cm^-1 counted as 60): 434.3 J/(mol K)
Rotational constants (GHz): 5.099, 0.476, 0.452

CO/C=C/C=N/CN, C5H10N2O:

Vibrational wavenumbers, cm⁻¹: 58, 83, 122, 158, 241, 256, 276, 308, 380, 423, 469, 550, 666, 845, 886, 928, 962, 979, 998, 1048, 1136, 1184, 1186, 1210, 1241, 1260, 1288, 1356, 1386, 1393, 1411, 1477, 1504, 1504, 1515, 1673, 1673, 1703, 2990, 2995, 3032, 3084, 3104, 3169, 3193, 3220, 3502, 3584
Zero-point energy: 96.7 kcal/mol
Entropy at 298.15 K (vibrations below 60 cm^-1 counted as 60): 394.0 J/(mol K)
Rotational constants (GHz): 8.907, 0.639, 0.618

CO/C=C\C=N/CN, C5H10N2O:

Vibrational wavenumbers, cm⁻¹: 34, 46, 77, 111, 166, 199, 270, 334, 347, 408, 548, 586, 756, 773, 876, 894, 943, 959, 981, 1000, 1139, 1155, 1177, 1185, 1219, 1228, 1302, 1383, 1388, 1405, 1446, 1488, 1493, 1507, 1513, 1652, 1676, 1693, 3018, 3031, 3067, 3104, 3138, 3151, 3168, 3223, 3502, 3582
Zero-point energy: 96.3 kcal/mol
Entropy at 298.15 K (vibrations below 60 cm^-1 counted as 60): 406.2 J/(mol K)
Rotational constants (GHz): 11.186, 0.675, 0.644

CO/C=C/C=N/NC(C)=O, C6H10N2O2:

Vibrational wavenumbers, cm⁻¹: 50, 65, 74, 122, 132, 194, 208, 256, 257, 335, 400, 417, 421, 520, 546, 593, 632, 674, 840, 869, 930, 978, 981, 1034, 1063, 1152, 1184, 1193, 1224, 1263, 1290, 1335, 1357, 1377, 1414, 1472, 1477, 1483, 1505, 1511, 1519, 1648, 1699, 1764, 3030, 3052, 3066, 3101, 3140, 3170, 3179, 3193, 3218, 3528
Zero-point energy: 101.7 kcal/mol
Entropy at 298.15 K (vibrations below 60 cm^-1 counted as 60): 440.1 J/(mol K)
Rotational constants (GHz): 5.206, 0.399, 0.372

CO/C=C/C=N\NC(C)=O, C6H10N2O2:

Vibrational wavenumbers, cm⁻¹: 34, 55, 80, 118, 130, 169, 192, 264, 275, 322, 343, 470, 497, 549, 573, 590, 634, 700, 818, 869, 896, 973, 980, 1039, 1064, 1117, 1165, 1183, 1212, 1261, 1311, 1359, 1362, 1403, 1424, 1469, 1476, 1482, 1485, 1506, 1515, 1648, 1691, 1764, 3030, 3067, 3103, 3141, 3164, 3173, 3180, 3193, 3214, 3571
Zero-point energy: 101.9 kcal/mol
Entropy at 298.15 K (vibrations below 60 cm^-1 counted as 60): 441.0 J/(mol K)
Rotational constants (GHz): 3.436, 0.486, 0.428

CO/C=C\C=N\NC(C)=O, C6H10N2O2:

Vibrational wavenumbers, cm⁻¹: 30, 47, 72, 79, 123, 156, 168, 190, 283, 310, 348, 427, 516, 533, 558, 596, 597, 747, 774, 865, 926, 960, 972, 1035, 1063, 1148, 1168, 1180, 1185, 1225, 1292, 1333, 1350, 1414, 1423, 1473, 1483, 1484, 1507, 1513, 1524, 1634, 1701, 1764, 3030, 3066, 3088, 3101, 3141, 3165, 3169, 3180, 3224, 3527
Zero-point energy: 101.3 kcal/mol
Entropy at 298.15 K (vibrations below 60 cm^-1 counted as 60): 450.0 J/(mol K)
Rotational constants (GHz): 4.936, 0.413, 0.383